Vibrations of N[C@H]1CC[C@@H]1CO, C5H11NO, computed (isolated molecules, harmonic)

Frequencies (harmonic, cm-1): 116, 129, 220, 262, 329, 362, 427, 482, 510, 630, 777, 814, 866, 917, 938, 952, 1037, 1052, 1075, 1102, 1153, 1167, 1194, 1211, 1242, 1258, 1278, 1286, 1316, 1346, 1392, 1437, 1459, 1487, 1510, 1527, 1658, 2988, 3032, 3045, 3056, 3066, 3080, 3119, 3136, 3498, 3587, 3759
Zero-point energy: 426.4 kJ/mol
Entropy at 298.15 K (vibrations below 60 cm^-1 counted as 60): 350.6 J/(mol K)
Rotational constants (GHz): 3.758, 2.257, 1.526